**Conformers of c1cc(CO[C@@]23CCC[C@@H]2[C@H]2NCC[C@H]2CS3)co1, computed (isolated molecules, atoms numbered as in the SMILES, hydrogens last, ±0.004 eV)**

| conformer | shape | relative energy (eV) |
| --- | --- | --- |
| 1 | C2-C3-C4-O5 -65°; C3-C4-O5-C6 150°; C4-O5-C6-C7 58° | 0.000 |
| 2 | C2-C3-C4-O5 68°; C3-C4-O5-C6 167°; C4-O5-C6-C7 59° | 0.029 |
| 3 | C2-C3-C4-O5 -52°; C3-C4-O5-C6 -100°; C4-O5-C6-C7 61° | 0.041 |
| 4 | C2-C3-C4-O5 58°; C3-C4-O5-C6 -166°; C4-O5-C6-C7 -174° | 0.042 |
| 5 | C2-C3-C4-O5 50°; C3-C4-O5-C6 82°; C4-O5-C6-C7 172° | 0.069 |